Conformers of CC[C@@H]1CCC[C@@H](C2CC2)N1 (computed, isolated molecules, atoms numbered as in the SMILES, hydrogens last, ±0.1 kcal/mol)

| conformer | shape | ΔE (kcal/mol) |
| --- | --- | --- |
| 1 | C1-C2-C3-C4 -180°; C6-C7-C8-C9 -155°; C2 on C3 axial; C8 on C7 equatorial | 0.00 |
| 2 | C1-C2-C3-C4 -64°; C6-C7-C8-C9 -155°; C2 on C3 axial; C8 on C7 equatorial | 0.68 |
| 3 | C1-C2-C3-C4 179°; C6-C7-C8-C9 77°; C2 on C3 axial; C8 on C7 equatorial | 1.75 |
| 4 | C1-C2-C3-C4 178°; C6-C7-C8-C9 -25°; C2 on C3 axial; C8 on C7 equatorial | 2.83 |
| 5 | C1-C2-C3-C4 -65°; C6-C7-C8-C9 -27°; C2 on C3 axial; C8 on C7 equatorial | 3.45 |